# Bond strengths (calculated, isolated molecules, 298.15 K, some bonds left out, ±0.02 eV)

## CC(C)C(N)C(=O)OCF

bond	radicals formed	bond dissociation enthalpy (eV)
C-C	C[CH]C + N[CH]C(=O)OCF	2.925
C-H	CC(C)[C](N)C(=O)OCF + [H]	3.408
C-N	CC(C)[CH]C(=O)OCF + [NH2]	3.446
C-C	CC(C)[CH]N + O=[C]OCF	3.749
C-C	[CH3] + C[CH]C(N)C(=O)OCF	3.843
C-O	CC(C)C(N)[C]=O + [O]CF	4.049
C-H	C[C](C)C(N)C(=O)OCF + [H]	4.172
N-H	CC(C)C([NH])C(=O)OCF + [H]	4.355
C-H	CC(C)C(N)C(=O)O[CH]F + [H]	4.377
C-H	[CH2]C(C)C(N)C(=O)OCF + [H]	4.398
C-F	[CH2]OC(=O)C(N)C(C)C + [F]	4.958

## C#CC1CCCC1S

bond	radicals formed	bond dissociation enthalpy (eV)
C-S	C#CC1[CH]CCC1 + [SH]	3.197
C-H	C#C[C]1CCCC1S + [H]	3.675
S-H	C#CC1CCCC1[S] + [H]	3.827
C-H	C#CC1CCC[C]1S + [H]	3.968
C-H	C#CC1C[CH]CC1S + [H]	4.191
C-H	C#CC1CC[CH]C1S + [H]	4.201
C-H	C#CC1[CH]CCC1S + [H]	4.276
C-C	[C]#C + SC1[CH]CCC1	5.293
C-H	[C]#CC1CCCC1S + [H]	5.776

## CC(C)c1cccc(S(=O)(=O)NCS)c1

bond	radicals formed	bond dissociation enthalpy (eV)
C-S	[CH2]NS(=O)(=O)c1cccc(C(C)C)c1 + [SH]	3.003
N-S	CC(C)c1cccc([S](=O)=O)c1 + [NH]CS	3.142
C-C	[CH3] + C[CH]c1cccc(S(=O)(=O)NCS)c1	3.327
C-N	CC(C)c1cccc(S([NH])(=O)=O)c1 + [CH2]S	3.675
C-S	CC(C)c1c[c]ccc1 + O=[S](=O)NCS	3.722
C-H	C[C](C)c1cccc(S(=O)(=O)NCS)c1 + [H]	3.756
S-H	CC(C)c1cccc(S(=O)(=O)NC[S])c1 + [H]	3.796
C-H	CC(C)c1cccc(S(=O)(=O)N[CH]S)c1 + [H]	3.981
C-C	C[CH]C + O=S(=O)(NCS)c1c[c]ccc1	4.390
C-H	[CH2]C(C)c1cccc(S(=O)(=O)NCS)c1 + [H]	4.406
N-H	CC(C)c1cccc(S(=O)(=O)[N]CS)c1 + [H]	4.449
C-H	CC(C)c1[c]ccc(S(=O)(=O)NCS)c1 + [H]	4.874
C-H	CC(C)c1c[c]cc(S(=O)(=O)NCS)c1 + [H]	4.892
C-H	CC(C)c1[c]c(S(=O)(=O)NCS)ccc1 + [H]	4.909
C-H	CC(C)c1cc[c]c(S(=O)(=O)NCS)c1 + [H]	4.972

## O=C(OC[N+](=O)[O-])c1cccc(O)c1

bond	radicals formed	bond dissociation enthalpy (eV)
C-N	[CH2]OC(=O)c1cccc(O)c1 + O=[N+][O-]	2.529
C-O	[O]C(=O)c1cccc(O)c1 + [CH2][N+](=O)[O-]	3.793
O-H	[O]c1cccc(C(=O)OC[N+](=O)[O-])c1 + [H]	3.892
C-O	O=[C]c1cccc(O)c1 + [O]C[N+](=O)[O-]	4.304
C-H	O=C(O[CH][N+](=O)[O-])c1cccc(O)c1 + [H]	4.330
C-C	O=[C]OC[N+](=O)[O-] + Oc1c[c]ccc1	4.826
C-O	O=C(OC[N+](=O)[O-])c1c[c]ccc1 + [OH]	4.860
C-H	O=C(OC[N+](=O)[O-])c1c[c]cc(O)c1 + [H]	4.913
C-H	O=C(OC[N+](=O)[O-])c1cc[c]c(O)c1 + [H]	4.945
C-H	O=C(OC[N+](=O)[O-])c1[c]c(O)ccc1 + [H]	4.977
C-H	O=C(OC[N+](=O)[O-])c1[c]ccc(O)c1 + [H]	4.979